Calculated positions (Å), displacements from the relaxed shape (Å), forces (eV/Å, ±0.009) and work on the way back, half of force times distance (eV), distorted molecules. Atoms in the order of the SMILES, hydrogens last

NC(=O)c1nccc(-c2cccs2)n1

atom x y z dx dy dz Fx Fy Fz work
N1 -3.19 2.91 0.06 0.00 0.00 0.00 0.35 -0.11 0.04 0.00
C2 -2.82 1.62 -0.11 0.00 0.00 0.00 0.66 -0.96 -0.10 0.00
O3 -3.57 0.71 -0.40 0.00 0.00 0.00 -0.26 0.06 -0.03 0.00
C4 -1.29 1.30 0.07 0.04 -0.10 -0.02 -3.24 8.07 1.19 0.48
N5 -0.60 2.46 0.44 0.00 0.00 0.00 0.39 -1.70 -0.30 0.00
C6 0.71 2.24 0.61 0.00 0.00 0.00 -0.71 0.62 0.01 0.00
C7 1.28 0.99 0.44 0.00 0.00 0.00 -0.09 -0.75 -0.17 0.00
C8 0.42 -0.05 0.07 0.00 0.00 0.00 1.24 -0.26 0.15 0.00
C9 0.89 -1.41 -0.15 0.00 0.00 0.00 -0.05 0.09 0.02 0.00
C10 2.17 -1.91 -0.05 0.00 0.00 0.00 0.04 -0.07 0.00 0.00
C11 2.23 -3.30 -0.34 0.00 0.00 0.00 -0.05 0.04 0.00 0.00
C12 1.00 -3.81 -0.66 0.00 0.00 0.00 0.00 0.02 0.00 0.00
S13 -0.23 -2.63 -0.61 0.00 0.00 0.00 0.03 -0.02 0.00 0.00
N14 -0.89 0.16 -0.11 0.00 0.00 0.00 1.62 -4.94 -0.80 0.00
H15 -4.16 3.14 -0.04 0.00 0.00 0.00 0.00 -0.05 -0.01 0.00
H16 -2.50 3.59 0.32 0.00 0.00 0.00 0.02 -0.01 0.00 0.00
H17 1.31 3.09 0.90 0.00 0.00 0.00 0.04 0.02 0.02 0.00
H18 2.33 0.84 0.58 0.00 0.00 0.00 -0.01 -0.03 -0.01 0.00
H19 3.03 -1.32 0.23 0.00 0.00 0.00 0.01 0.01 0.00 0.00
H20 3.14 -3.88 -0.32 0.00 0.00 0.00 0.02 -0.01 0.00 0.00
H21 0.77 -4.83 -0.93 0.00 0.00 0.00 -0.01 -0.01 0.00 0.00

Sum of the work: 0.48 eV. Energy above the relaxed shape: 0.44 eV

N#CC(N)(CCl)CCl

atom x y z dx dy dz Fx Fy Fz work
N1 -1.23 1.42 -2.05 -0.01 0.05 -0.01 4.23 -5.47 6.01 0.19
C2 -0.64 0.68 -1.20 0.06 -0.08 0.01 -6.91 8.95 -10.12 0.62
C3 0.01 0.02 -0.25 0.05 0.06 -0.11 0.71 -5.32 6.87 0.52
N4 0.19 -1.42 -0.56 -0.06 -0.02 -0.03 10.04 6.26 2.18 0.40
C5 1.34 0.64 0.25 0.08 -0.02 -0.02 -3.23 2.06 0.04 0.15
Cl6 2.40 0.83 -1.04 -0.02 0.11 0.04 1.84 0.18 -1.76 0.04
C7 -0.93 -0.10 1.12 0.01 -0.05 0.02 -0.84 1.74 -3.75 0.09
Cl8 -2.54 -0.83 0.74 -0.05 0.02 -0.04 1.13 0.27 0.40 0.03
H9 0.94 -1.44 -1.25 0.07 -0.03 0.08 -0.42 -0.59 0.10 0.00
H10 -0.49 -1.91 -0.79 0.11 -0.03 -0.01 -8.21 -4.95 -2.78 0.36
H11 1.74 0.06 1.00 0.02 -0.03 -0.07 0.66 -1.07 1.25 0.02
H12 1.06 1.67 0.63 -0.01 -0.01 0.05 0.43 -1.17 -0.24 0.00
H13 -0.42 -0.56 1.88 0.02 0.05 0.00 1.23 -2.07 1.57 0.04
H14 -1.08 0.89 1.46 0.08 -0.07 0.03 -0.67 1.17 0.21 0.06

Sum of the work: 2.53 eV. Energy above the relaxed shape: 2.49 eV

C=C[C@@H](OC(C)=O)S/C=C/P(C)C

atom x y z dx dy dz Fx Fy Fz work
C1 -1.85 -1.66 2.34 -0.04 0.02 0.03 -1.49 0.61 -2.26 0.00
C2 -2.45 -0.65 1.64 -0.11 -0.06 -0.11 8.16 1.18 5.15 0.77
C3 -1.72 0.76 1.76 -0.02 0.00 0.04 1.02 -1.39 -3.13 0.07
O4 -0.46 0.79 2.38 0.01 0.08 -0.05 -1.50 -4.27 -0.78 0.16
C5 -0.04 1.90 2.98 0.03 0.02 -0.01 9.67 -21.03 -1.51 0.06
C6 1.20 1.66 3.51 -0.10 -0.08 -0.08 8.86 3.25 2.13 0.66
O7 -0.55 2.79 3.00 0.18 -0.09 0.02 -14.55 24.58 0.35 2.41
S8 -1.37 1.44 0.03 0.08 0.07 0.01 -0.15 -1.77 0.44 0.07
C9 -0.49 -0.05 -0.58 -0.01 -0.11 0.05 -3.17 2.81 4.98 0.01
C10 -0.01 0.11 -1.73 -0.05 0.03 0.13 3.25 -2.19 -6.37 0.53
P11 0.94 -1.34 -2.31 -0.09 -0.03 0.15 2.83 0.46 0.09 0.13
C12 0.18 -1.76 -3.87 0.00 -0.13 0.18 -1.41 3.23 -3.62 0.54
C13 2.61 -0.32 -3.17 0.13 0.07 -0.06 -3.94 -6.63 -3.03 0.40
H14 -0.81 -1.62 2.65 0.04 0.03 -0.15 -0.23 0.21 0.34 0.03
H15 -2.37 -2.61 2.32 -0.03 0.01 0.04 0.25 -0.15 0.30 0.00
H16 -3.35 -0.67 1.27 -0.06 -0.04 0.02 -5.02 -0.08 -2.19 -0.13
H17 -2.30 1.52 2.11 0.05 0.01 -0.05 -1.87 1.60 1.39 0.07
H18 2.09 1.66 2.65 0.06 -0.03 -0.13 -2.41 0.05 2.16 0.21
H19 1.45 2.58 4.29 -0.06 -0.02 0.08 -0.46 -1.98 -2.35 0.06
H20 1.42 0.86 4.14 0.05 0.04 -0.02 -0.25 -2.06 0.53 0.05
H21 -0.37 -0.89 0.07 -0.06 -0.11 0.03 0.09 -0.33 0.26 -0.02
H22 -0.10 0.83 -2.51 0.03 -0.10 0.01 -0.47 1.06 0.35 0.06
H23 0.71 -2.35 -4.63 -0.06 -0.01 0.01 0.40 -0.35 0.77 0.01
H24 0.14 -0.67 -4.57 0.10 0.05 0.06 -0.36 -2.74 1.86 0.03
H25 -0.86 -2.16 -3.83 -0.06 -0.08 0.03 0.71 0.41 0.22 0.03
H26 3.14 -0.05 -2.40 0.08 -0.06 -0.12 2.91 2.34 3.94 0.19
H27 2.10 0.29 -3.85 -0.08 -0.14 -0.09 -0.03 1.34 -0.71 0.06
H28 3.12 -1.23 -3.69 0.00 -0.16 -0.01 -0.83 1.85 0.70 0.15

Sum of the work: 6.60 eV. Energy above the relaxed shape: 6.59 eV